Electron affinities of radicals (calculated, isolated molecules, 298.15 K, ±1.8 kJ/mol)

| radical | anion | electron affinity (kJ/mol) |
| --- | --- | --- |
| [NH]CCO[N+](=O)[O-] | [NH-]CCO[N+](=O)[O-] | 133.3 |
| N#C[CH]CCCCl | N#C[CH-]CCCCl | 160.1 |
| C[C](C=O)CCF | C[C-](C=O)CCF | 174.2 |
| [CH2]C(=O)OC(N)C=C | C=CC(N)OC([CH2-])=O | 195.4 |
| N#C[CH]CC(=O)C=CS | N#C[CH-]CC(=O)C=CS | 200.7 |
| C=CC1=CC=C(F)[N]1 | C=Cc1ccc(F)[n-]1 | 214.5 |
| N=CC=CCC[O] | N=CC=CCC[O-] | 216.0 |
| CSC(=O)[CH]C=O | CSC(=O)[CH-]C=O | 297.1 |
| N#CCCC(=O)C=C[S] | N#CCCC(=O)C=C[S-] | 301.2 |